Vibrations, computed (isolated molecules, harmonic):

**CS[C@H]1C[C@@H](NC(C)=O)N(C(C)C)C1, C10H20N2OS**

Frequencies (harmonic, cm-1): 26, 38, 57, 73, 91, 96, 115, 163, 178, 183, 204, 219, 253, 262, 298, 335, 365, 373, 422, 467, 476, 524, 566, 608, 644, 655, 681, 738, 749, 848, 901, 923, 938, 956, 967, 972, 976, 984, 1000, 1030, 1037, 1059, 1073, 1087, 1097, 1135, 1192, 1204, 1216, 1222, 1237, 1266, 1286, 1288, 1330, 1344, 1360, 1363, 1375, 1379, 1401, 1408, 1410, 1423, 1476, 1480, 1482, 1490, 1493, 1496, 1504, 1510, 1524, 1532, 1551, 1743, 2927, 2936, 3036, 3039, 3044, 3057, 3071, 3081, 3107, 3111, 3118, 3124, 3127, 3132, 3138, 3139, 3147, 3148, 3153, 3582
Zero-point energy: 784 kJ/mol
Entropy at 298.15 K (vibrations below 60 cm^-1 counted as 60): 541.1 J/(mol K)
Rotational constants (GHz): 0.733, 0.465, 0.334

**CS/C=C/N(C)CCC(C)=O, C8H15NOS**

Frequencies (harmonic, cm-1): 24, 30, 45, 71, 105, 133, 144, 151, 181, 225, 266, 293, 316, 331, 381, 459, 464, 473, 528, 602, 722, 756, 777, 810, 875, 903, 956, 967, 971, 983, 990, 1035, 1084, 1112, 1151, 1192, 1220, 1227, 1256, 1312, 1348, 1351, 1379, 1396, 1402, 1426, 1454, 1463, 1472, 1472, 1485, 1489, 1490, 1490, 1523, 1655, 1775, 2981, 3024, 3041, 3041, 3061, 3078, 3081, 3110, 3119, 3134, 3140, 3154, 3163, 3165, 3180
Zero-point energy: 581 kJ/mol
Entropy at 298.15 K (vibrations below 60 cm^-1 counted as 60): 496.6 J/(mol K)
Rotational constants (GHz): 2.018, 0.370, 0.351

**N#C[C@H]1CCC[C@]2(/N=N/[C@H]3CCCCS3)CSCC[C@H]12, C15H23N3S2**

Frequencies (harmonic, cm-1): 21, 40, 46, 72, 90, 107, 126, 143, 157, 193, 215, 228, 243, 288, 297, 309, 334, 343, 352, 369, 380, 397, 430, 439, 461, 488, 512, 529, 556, 563, 604, 675, 690, 693, 722, 776, 797, 827, 836, 843, 850, 879, 894, 907, 921, 943, 945, 968, 978, 996, 1013, 1031, 1043, 1060, 1064, 1084, 1091, 1098, 1103, 1124, 1133, 1139, 1152, 1188, 1197, 1201, 1232, 1241, 1254, 1262, 1274, 1291, 1295, 1307, 1310, 1320, 1328, 1334, 1348, 1363, 1364, 1374, 1382, 1383, 1386, 1394, 1398, 1403, 1460, 1472, 1481, 1482, 1488, 1490, 1491, 1498, 1499, 1508, 1617, 2288, 3020, 3024, 3026, 3029, 3031, 3032, 3035, 3037, 3041, 3043, 3045, 3053, 3063, 3077, 3079, 3081, 3087, 3090, 3092, 3100, 3104, 3109, 3122
Zero-point energy: 967 kJ/mol
Entropy at 298.15 K (vibrations below 60 cm^-1 counted as 60): 586.9 J/(mol K)
Rotational constants (GHz): 0.523, 0.158, 0.154

**N#C[C@H]1CCC[C@]2(/N=N/[C@H]3CCCCS3)CSCC[C@@H]12, C15H23N3S2**

Frequencies (harmonic, cm-1): 15, 31, 43, 62, 81, 92, 117, 138, 153, 193, 215, 235, 246, 279, 295, 302, 324, 336, 346, 363, 382, 398, 409, 442, 453, 479, 489, 518, 589, 598, 627, 691, 694, 710, 735, 760, 773, 808, 827, 850, 853, 870, 881, 898, 900, 944, 957, 961, 977, 996, 1010, 1037, 1041, 1070, 1074, 1093, 1101, 1103, 1108, 1119, 1143, 1151, 1160, 1181, 1194, 1197, 1224, 1236, 1257, 1273, 1280, 1295, 1299, 1304, 1317, 1323, 1325, 1342, 1343, 1354, 1370, 1378, 1380, 1388, 1394, 1396, 1399, 1409, 1453, 1472, 1474, 1482, 1482, 1486, 1489, 1494, 1500, 1503, 1604, 2285, 2999, 3021, 3022, 3023, 3030, 3031, 3032, 3033, 3035, 3040, 3042, 3043, 3046, 3078, 3082, 3086, 3087, 3090, 3094, 3099, 3108, 3109, 3118
Zero-point energy: 966 kJ/mol
Entropy at 298.15 K (vibrations below 60 cm^-1 counted as 60): 591.4 J/(mol K)
Rotational constants (GHz): 0.422, 0.206, 0.172

**c1ccc(OCOCOCc2cccs2)cc1, C13H14O3S**

Frequencies (harmonic, cm-1): 11, 33, 49, 57, 76, 117, 144, 175, 219, 236, 259, 293, 351, 354, 418, 442, 468, 507, 524, 562, 567, 597, 621, 681, 702, 705, 759, 764, 792, 795, 833, 841, 868, 903, 913, 951, 976, 987, 995, 1016, 1034, 1044, 1056, 1064, 1095, 1100, 1104, 1153, 1168, 1171, 1174, 1196, 1218, 1262, 1265, 1280, 1316, 1337, 1358, 1360, 1384, 1427, 1441, 1454, 1490, 1492, 1510, 1515, 1523, 1534, 1587, 1638, 1652, 3003, 3033, 3050, 3062, 3095, 3111, 3182, 3191, 3205, 3213, 3214, 3223, 3239, 3253
Zero-point energy: 652 kJ/mol
Entropy at 298.15 K (vibrations below 60 cm^-1 counted as 60): 520.5 J/(mol K)
Rotational constants (GHz): 0.535, 0.446, 0.303